Bond dissociation enthalpy by substituent (computed, isolated molecules, 298.15 K, machine-learned potential, ±3 kJ/mol):

| substituent | molecule | product | bond dissociation enthalpy (kJ/mol) |
| --- | --- | --- | --- |
| 4-aminophenyl | N#CC(Cc1ccccc1)c1ccc(N)cc1 | N#C[CH]c1ccc(N)cc1 + [CH2]c1ccccc1 | 245 |
| phenyl | N#CC(Cc1ccccc1)c1ccccc1 | N#C[CH]c1ccccc1 + [CH2]c1ccccc1 | 252 |
| hydroxy | N#CC(O)Cc1ccccc1 | N#C[CH]O + [CH2]c1ccccc1 | 283 |
| cyclobutyl | N#CC(Cc1ccccc1)C1CCC1 | N#C[CH]C1CCC1 + [CH2]c1ccccc1 | 292 |
| isopropyl | CC(C)C(C#N)Cc1ccccc1 | CC(C)[CH]C#N + [CH2]c1ccccc1 | 295 |
| H | N#CCCc1ccccc1 | [CH2]C#N + [CH2]c1ccccc1 | 298 |
| methoxymethyl | COCC(C#N)Cc1ccccc1 | COC[CH]C#N + [CH2]c1ccccc1 | 302 |